Bond lengths and angles, calculated (gas phase, atoms numbered as in the SMILES, hydrogens last)

C=CCc1cc(P(C)C)[nH]n1:

bond	length (Å)
C1=C2	1.332
C2-C3	1.499
C3-C4	1.497
C4:C5	1.409
C5:C6	1.385
C6-P7	1.812
P7-C8	1.836
P7-C9	1.836
C6:N10	1.357
N10:N11	1.340
N11:C4	1.333
C1-H12	1.082
C1-H13	1.080
C2-H14	1.084
C3-H15	1.091
C3-H16	1.092
C5-H17	1.076
C8-H18	1.088
C8-H19	1.090
C8-H20	1.090
C9-H21	1.090
C9-H22	1.088
C9-H23	1.090
N10-H24	1.004

angle	value (degrees)
C1-C2-C3	124.2
C2-C3-C4	112.1
C3-C4-C5	128.3
C3-C4-N11	120.6
C5-C4-N11	111.1
C4-C5-C6	105.5
C5-C6-P7	134.8
C5-C6-N10	105.0
P7-C6-N10	120.2
C6-P7-C8	99.7
C6-P7-C9	99.7
C8-P7-C9	99.4
C6-N10-N11	113.9
N10-N11-C4	104.4

Cc1nc(/C=N\O)nn1C#N:

bond	length (Å)
C1-C2	1.481
C2:N3	1.307
N3:C4	1.378
C4-C5	1.454
C5=N6	1.286
N6-O7	1.366
C4:N8	1.318
N8:N9	1.369
N9-C10	1.347
C10#N11	1.158
N9:C2	1.367
C1-H12	1.089
C1-H13	1.084
C1-H14	1.089
C5-H15	1.080
O7-H16	0.976

angle	value (degrees)
C1-C2-N3	128.3
C1-C2-N9	123.4
N3-C2-N9	108.3
C2-N3-C4	104.5
N3-C4-C5	124.1
N3-C4-N8	114.6
C5-C4-N8	121.3
C4-C5-N6	128.0
C5-N6-O7	118.6
C4-N8-N9	101.6
N8-N9-C10	122.0
N8-N9-C2	111.0
C10-N9-C2	126.9
N9-C10-N11	176.4

CC(C)C1=CCC[C@@H]1C:

bond	length (Å)
C1-C2	1.522
C2-C3	1.531
C2-C4	1.500
C4=C5	1.338
C5-C6	1.505
C6-C7	1.535
C7-C8	1.537
C8-C9	1.522
C8-C4	1.518
C1-H10	1.089
C1-H11	1.091
C1-H12	1.090
C2-H13	1.096
C3-H14	1.089
C3-H15	1.091
C3-H16	1.090
C5-H17	1.081
C6-H18	1.094
C6-H19	1.090
C7-H20	1.089
C7-H21	1.092
C8-H22	1.097
C9-H23	1.090
C9-H24	1.090
C9-H25	1.091

angle	value (degrees)
C1-C2-C3	110.3
C1-C2-C4	112.9
C3-C2-C4	110.3
C2-C4-C5	127.6
C2-C4-C8	121.5
C5-C4-C8	110.8
C4-C5-C6	112.2
C5-C6-C7	102.4
C6-C7-C8	105.5
C7-C8-C9	113.0
C7-C8-C4	102.6
C9-C8-C4	114.7